Bond strengths, calculated (gas phase, 298.15 K, some bonds left out, ±0.5 kcal/mol):

CC(=O)Nc1ncc(C)cn1

bond: radicals formed, bond dissociation enthalpy (kcal/mol)
C-N: CC([NH])=O + Cc1cn[c]nc1, 112.5
C-C: CC(=O)Nc1nc[c]cn1 + [CH3], 106.5
C-H: CC(=O)Nc1n[c]c(C)cn1 + [H], 106.3
N-H: CC(=O)[N]c1ncc(C)cn1 + [H], 105.5
C-H: [CH2]C(=O)Nc1ncc(C)cn1 + [H], 98.0
C-N: C[C]=O + Cc1cnc([NH])nc1, 90.8
C-H: [CH2]c1cnc(NC(C)=O)nc1 + [H], 90.0
C-C: [CH3] + Cc1cnc(N[C]=O)nc1, 88.5

NS(=O)(=O)CC1(Cl)CC2SCOC2N1C(F)F

C-F: NS(=O)(=O)CC1(Cl)CC2SCOC2N1[CH]F + [F], 122.5
N-H: [NH]S(=O)(=O)CC1(Cl)CC2SCOC2N1C(F)F + [H], 111.9
C-H: NS(=O)(=O)CC1(Cl)CC2SCOC2N1[C](F)F + [H], 105.4
C-H: NS(=O)(=O)[CH]C1(Cl)CC2SCOC2N1C(F)F + [H], 104.4
C-H: NS(=O)(=O)CC1(Cl)[CH]C2SCOC2N1C(F)F + [H], 99.9
C-H: NS(=O)(=O)CC1(Cl)CC2SCO[C]2N1C(F)F + [H], 99.7
C-N: NS(=O)(=O)CC1(Cl)CC2SCOC2[N]1 + F[CH]F, 98.3
C-H: NS(=O)(=O)CC1(Cl)C[C]2SCOC2N1C(F)F + [H], 97.6
C-H: NS(=O)(=O)CC1(Cl)CC2S[CH]OC2N1C(F)F + [H], 96.7
C-C: [CH2]S(N)(=O)=O + FC(F)N1[C](Cl)CC2SCOC21, 88.5
N-S: [NH2] + O=[S](=O)CC1(Cl)CC2SCOC2N1C(F)F, 81.5
C-Cl: NS(=O)(=O)C[C]1CC2SCOC2N1C(F)F + [Cl], 79.6
C-S: N[S](=O)=O + [CH2]C1(Cl)CC2SCOC2N1C(F)F, 74.3

CCCC(=O)SCN

N-H: CCCC(=O)SC[NH] + [H], 102.3
C-H: [CH2]CCC(=O)SCN + [H], 102.0
C-H: C[CH]CC(=O)SCN + [H], 99.6
C-H: CC[CH]C(=O)SCN + [H], 92.3
C-H: CCCC(=O)S[CH]N + [H], 91.3
C-C: [CH3] + [CH2]CC(=O)SCN, 90.0
C-C: [CH2]C + [CH2]C(=O)SCN, 84.1
C-C: [CH2]CC + NCS[C]=O, 83.3
C-N: [CH2]SC(=O)CCC + [NH2], 82.4
C-S: CCC[C]=O + NC[S], 76.9
C-S: CCCC(=O)[S] + [CH2]N, 72.9

COCOC(=O)C(O)OC(C)=O

O-H: COCOC(=O)C([O])OC(C)=O + [H], 108.0
C-H: [CH2]C(=O)OC(O)C(=O)OCOC + [H], 98.3
C-O: COCOC(=O)C([O])O + C[C]=O, 98.3
C-H: CO[CH]OC(=O)C(O)OC(C)=O + [H], 98.2
C-H: [CH2]OCOC(=O)C(O)OC(C)=O + [H], 98.2
C-O: COC[O] + CC(=O)OC(O)[C]=O, 97.1
C-C: COCOC(=O)C(O)O[C]=O + [CH3], 94.4
C-O: COCOC(=O)[CH]OC(C)=O + [OH], 92.9
C-O: [CH2]OC + CC(=O)OC(O)C([O])=O, 91.1
C-H: COCOC(=O)[C](O)OC(C)=O + [H], 87.9
C-C: COCO[C]=O + CC(=O)O[CH]O, 86.4
C-O: [CH3] + CC(=O)OC(O)C(=O)OC[O], 83.0
C-O: COCOC(=O)[CH]O + CC([O])=O, 75.9

CC(=O)c1ccc(C(F)(F)F)nc1

C-F: CC(=O)c1ccc([C](F)F)nc1 + [F], 117.0
C-H: CC(=O)c1c[c]c(C(F)(F)F)nc1 + [H], 114.6
C-H: CC(=O)c1[c]cc(C(F)(F)F)nc1 + [H], 112.5
C-H: CC(=O)c1[c]nc(C(F)(F)F)cc1 + [H], 107.2
C-C: CC(=O)c1cc[c]nc1 + F[C](F)F, 103.7
C-C: C[C]=O + FC(F)(F)c1cc[c]cn1, 97.8
C-H: [CH2]C(=O)c1ccc(C(F)(F)F)nc1 + [H], 96.6
C-C: [CH3] + O=[C]c1ccc(C(F)(F)F)nc1, 86.4

CNC(=O)NCNC(C)=O

N-H: CNC(=O)NC[N]C(C)=O + [H], 109.8
N-H: CNC(=O)[N]CNC(C)=O + [H], 105.9
N-H: C[N]C(=O)NCNC(C)=O + [H], 103.0
C-N: CNC(=O)NC[NH] + C[C]=O, 100.2
C-H: [CH2]C(=O)NCNC(=O)NC + [H], 98.3
C-N: CN[C]=O + CC(=O)NC[NH], 97.6
C-N: C[NH] + CC(=O)NCN[C]=O, 95.9
C-H: CNC(=O)N[CH]NC(C)=O + [H], 95.0
C-N: [CH2]NC(=O)NC + CC([NH])=O, 94.9
C-H: [CH2]NC(=O)NCNC(C)=O + [H], 94.1
C-N: [CH3] + CC(=O)NCNC([NH])=O, 90.9
C-N: CNC([NH])=O + [CH2]NC(C)=O, 89.5
C-C: CNC(=O)NCN[C]=O + [CH3], 89.4

O=C(O)c1csc(C(F)(F)F)n1

C-H: O=C(O)c1[c]sc(C(F)(F)F)n1 + [H], 121.2
C-F: O=C(O)c1csc([C](F)F)n1 + [F], 115.6
O-H: [O]C(=O)c1csc(C(F)(F)F)n1 + [H], 111.1
C-O: O=[C]c1csc(C(F)(F)F)n1 + [OH], 110.6
C-C: O=[C]O + FC(F)(F)c1n[c]cs1, 106.6
C-C: O=C(O)c1cs[c]n1 + F[C](F)F, 104.9